## Tautomers (calculated, gas phase, 298.15 K, ±0.3 kcal/mol)

tautomer A: tautomer B | ΔH (A to B) (kcal/mol) | ΔG (A to B) (kcal/mol) | B at equilibrium (%)
- C#CC=C(C)O: C#CCC(C)=O | -2.5 | -3.3 | >99
- C#CCC(=C)O: C#CCC(C)=O | -11.1 | -11.8 | >99
- C#CNC(=C)O: C#CNC(C)=O | -22.9 | -22.1 | >99
- C#CN=C(C)O: C#CNC(C)=O | -5.8 | -6.3 | >99